Bonds broken and formed, computed (isolated molecules, 298.15 K, bond dissociation enthalpies in kJ/mol, from a machine-learned potential, ±2 kJ/mol)

FCC(Cl)CCC(F)(F)F + methane, C → CC(F)(F)F + CCC(Cl)CF
Broken: C-C in FCC(Cl)CCC(F)(F)F 424.1, C-H in methane, C 438.0
Formed: C-C in CC(F)(F)F 430.4, C-H in CCC(Cl)CF 427.1
ΔH = 862.1 - 857.5 = 4.6 kJ/mol